Distorted molecules, calculated forces (eV/Å, ±0.009) and positions (Å). Atoms in the order of the SMILES, hydrogens last

C=C[C@@H](CC(C)=O)OC(C)=O

Energy above the relaxed shape: 11.000 eV

{"atoms": ["C", "C", "C", "C", "C", "C", "O", "O", "C", "C", "O", "H", "H", "H", "H", "H", "H", "H", "H", "H", "H", "H", "H"],
 "forces": [[-23.563, -1.326, 7.609], [10.521, -6.292, -1.832], [-9.196, -7.099, 6.786], [-0.008, 4.419, -0.022], [3.688, -7.25, -6.291], [4.54, 0.9, -8.06], [-4.5, 7.359, 5.732], [-3.095, 5.449, 1.616], [1.291, -9.136, 1.378], [-5.589, -2.388, -13.508], [0.902, 4.643, -0.633], [0.623, -1.906, -1.549], [21.614, 12.587, -11.474], [-1.109, -0.312, 0.588], [1.719, -0.502, -0.26], [0.023, -2.027, -0.409], [0.533, -0.589, -0.247], [0.354, 1.845, 1.651], [-5.526, -2.207, 5.756], [1.381, -0.947, 0.832], [3.617, 0.137, 1.246], [1.544, 4.959, 8.438], [0.237, -0.317, 2.654]],
 "positions": [[1.743, 1.353, -2.466], [1.571, 0.474, -1.656], [0.831, -0.018, -0.743], [1.346, -0.43, 0.696], [0.252, -0.796, 1.732], [-0.019, -2.262, 1.861], [-0.241, 0.0, 2.334], [-0.271, 0.816, -0.631], [-1.539, 0.545, -0.263], [-2.457, 1.519, 0.253], [-1.856, -0.726, -0.22], [1.003, 2.288, -2.135], [2.329, 1.773, -2.76], [2.54, -0.145, -1.753], [0.183, -0.887, -1.081], [1.654, 0.638, 1.084], [2.192, -1.076, 0.683], [-0.266, -2.837, 0.844], [-0.652, -2.592, 2.459], [0.944, -2.65, 2.01], [-3.666, 1.193, 0.028], [-2.378, 1.982, 1.034], [-2.468, 2.21, -0.756]]}

CCC(=N)OCC#N

Energy above the relaxed shape: 1.793 eV

{"atoms": ["C", "C", "C", "N", "O", "C", "C", "N", "H", "H", "H", "H", "H", "H", "H", "H"],
 "forces": [[-2.002, 0.046, 0.832], [2.87, 1.854, -1.729], [-7.527, 0.94, -14.065], [5.619, -1.546, 13.018], [2.711, 0.698, 1.14], [-3.855, 2.796, -3.295], [0.226, -0.466, 0.769], [0.007, 0.157, -0.129], [1.159, 0.874, -0.04], [0.111, -0.381, -0.598], [-0.179, -0.829, 0.547], [-0.282, -0.145, -0.204], [-0.252, -0.523, 0.75], [-0.968, -0.662, 0.384], [2.691, -3.819, 1.373], [-0.331, 1.006, 1.249]],
 "positions": [[0.496, 1.802, -1.205], [1.264, 0.571, -0.715], [0.729, -0.16, 0.417], [1.03, -0.367, 1.478], [-0.583, -0.705, -0.085], [-1.193, -1.421, 0.956], [-2.469, -1.866, 0.324], [-3.459, -2.309, -0.074], [-0.531, 1.404, -1.478], [0.335, 2.511, -0.359], [0.957, 2.378, -2.037], [2.27, 0.913, -0.393], [1.452, -0.003, -1.636], [1.955, 0.084, 1.657], [-0.704, -2.197, 1.307], [-1.437, -0.796, 1.761]]}

N#C[C@@](N)(CO)Cc1cccs1

Energy above the relaxed shape: 0.457 eV

{"atoms": ["N", "C", "C", "N", "C", "O", "C", "C", "C", "C", "C", "S", "H", "H", "H", "H", "H", "H", "H", "H", "H", "H"],
 "forces": [[0.81, 1.791, 1.881], [-1.091, -1.77, -1.756], [1.029, -2.838, 1.246], [1.634, 1.421, -2.7], [-1.936, 0.034, -1.007], [0.43, -0.044, 0.42], [-1.528, -1.312, 0.507], [0.777, 1.344, 0.859], [0.003, 1.284, -1.044], [0.004, 0.091, 0.556], [1.051, -0.853, 1.468], [-0.886, -0.141, -1.141], [0.749, -0.673, 0.803], [-1.577, 0.942, 1.095], [-0.078, 0.414, 0.066], [0.44, 0.245, -0.184], [0.091, 0.149, -0.054], [-0.015, 0.289, 0.144], [1.013, 0.872, -0.393], [-0.516, -1.397, -0.097], [-0.298, -0.05, -0.474], [-0.106, 0.2, -0.197]],
 "positions": [[-0.057, 2.622, 1.33], [-0.345, 1.875, 0.525], [-0.814, 0.921, -0.494], [-1.872, -0.047, 0.044], [-1.349, 1.664, -1.654], [-1.889, 0.81, -2.661], [0.426, 0.063, -0.952], [0.982, -0.842, 0.115], [1.826, -0.459, 1.168], [2.17, -1.536, 2.006], [1.531, -2.683, 1.616], [0.615, -2.494, 0.25], [-1.503, -0.704, 0.677], [-2.532, 0.502, 0.497], [-2.157, 2.294, -1.291], [-0.606, 2.286, -2.112], [-2.37, 0.117, -2.187], [0.094, -0.553, -1.798], [1.168, 0.719, -1.305], [2.208, 0.598, 1.274], [2.815, -1.466, 2.887], [1.626, -3.651, 2.098]]}